Reaction thermochemistry, computed (isolated molecules, 298.15 K, machine-learned potential, ±3 kJ/mol)

reaction	heat of reaction (kJ/mol)	Gibbs energy of reaction (kJ/mol)
CC(=S)C(N)=O + chlorine, ClCl = NC(=O)C(=S)CCl + hydrogen chloride, Cl	-100	-98
CC(=S)C(N)=O + methane, C = CC(C)=S + formamide, NC=O	30	20
CC(=S)C(N)=O + water, O = CC(=S)C(=O)O + ammonia, N	18	20
CC(C)COC(=O)C(O)O + methane, C = propane, CCC + CCOC(=O)C(O)O	22	13
CC(C)COC(=O)C(O)O = CC(C)COC(=O)C(=O)O + hydrogen, [H][H]	32	-3
CC(C)COC(=O)C(O)O + water, O = CC(C)CO + O=C(O)C(O)O	28	20
CC(C)COC(=O)C(O)O + chlorine, ClCl = CC(C)(Cl)COC(=O)C(O)O + hydrogen chloride, Cl	-135	-130
CC(C)COC(=O)C(O)O + chlorine, ClCl = CC(CCl)COC(=O)C(O)O + hydrogen chloride, Cl	-120	-115
FC(F)(F)OC1CCc2ccnnc2C1 + nitric acid, O[N+](=O)[O-] = O=[N+]([O-])c1cnnc2c1CCC(OC(F)(F)F)C2 + water, O	-104	-96
FC(F)(F)OC1CCc2ccnnc2C1 + chlorine, ClCl = FC(F)(F)OC1CCc2cc(Cl)nnc2C1 + hydrogen chloride, Cl	-123	-120
FC(F)(F)OC1CCc2ccnnc2C1 + chlorine, ClCl = FC(F)(F)OC1CCc2c(Cl)cnnc2C1 + hydrogen chloride, Cl	-124	-120
FC(F)(F)OC1CCc2ccnnc2C1 + nitric acid, O[N+](=O)[O-] = O=[N+]([O-])c1cc2c(nn1)CC(OC(F)(F)F)CC2 + water, O	-110	-103
FC(F)(F)OC1CCc2ccnnc2C1 + chlorine, ClCl = FC(F)(F)OC1(Cl)CCc2ccnnc2C1 + hydrogen chloride, Cl	-118	-113
FC(F)(F)OC1CCc2ccnnc2C1 + chlorine, ClCl = FC(F)(F)OC1CCc2ccnnc2C1Cl + hydrogen chloride, Cl	-116	-112
CC(=O)Nc1ccc(C2CC2)s1 + chlorine, ClCl = CC(=O)Nc1sc(C2CC2)cc1Cl + hydrogen chloride, Cl	-125	-123
CC(=O)Nc1ccc(C2CC2)s1 + chlorine, ClCl = CC(=O)Nc1ccc(C2(Cl)CC2)s1 + hydrogen chloride, Cl	-120	-117
CC(=O)Nc1ccc(C2CC2)s1 + chlorine, ClCl = CC(=O)Nc1cc(Cl)c(C2CC2)s1 + hydrogen chloride, Cl	-120	-118
CC(=O)Nc1ccc(C2CC2)s1 + nitric acid, O[N+](=O)[O-] = CC(=O)Nc1cc([N+](=O)[O-])c(C2CC2)s1 + water, O	-127	-120
CC(=O)Nc1ccc(C2CC2)s1 + methane, C = ethane, CC + O=CNc1ccc(C2CC2)s1	38	37
CC(=O)Nc1ccc(C2CC2)s1 + hydrogen, [H][H] = CCCc1ccc(NC(C)=O)s1	-152	-119
CC(=O)Nc1ccc(C2CC2)s1 + chlorine, ClCl = O=C(CCl)Nc1ccc(C2CC2)s1 + hydrogen chloride, Cl	-112	-107
CC(=O)Nc1ccc(C2CC2)s1 + water, O = acetic acid, CC(=O)O + Nc1ccc(C2CC2)s1	14	7
O=C(O)c1cccnc1C(=O)OO + methane, C = Cc1cccnc1C(=O)OO + formic acid, O=CO	17	9
O=C(O)c1cccnc1C(=O)OO + chlorine, ClCl = O=C(O)c1cc(Cl)cnc1C(=O)OO + hydrogen chloride, Cl	-114	-112
O=C(O)c1cccnc1C(=O)OO = 2-peroxycarboxypyridine, O=C(OO)c1ccccn1 + carbon dioxide, O=C=O	-45	-90
O=C(O)c1cccnc1C(=O)OO + methane, C = Cc1ncccc1C(=O)O + performic acid, O=COO	6	-3
O=C(O)c1cccnc1C(=O)OO + methylamine, CN = CNC(=O)c1cccnc1C(=O)OO + water, O	-36	-33
O=C(O)c1cccnc1C(=O)OO + chlorine, ClCl = O=C(O)c1ccc(Cl)nc1C(=O)OO + hydrogen chloride, Cl	-124	-122
O=C(O)c1cccnc1C(=O)OO + methanol, CO = COC(=O)c1cccnc1C(=O)OO + water, O	-25	-21
O=C(O)c1cccnc1C(=O)OO + nitric acid, O[N+](=O)[O-] = O=C(O)c1ccc([N+](=O)[O-])nc1C(=O)OO + water, O	-105	-100
CC(=O)OCNC(=O)NCCO + chlorine, ClCl = CC(=O)OCNC(=O)NCC(O)Cl + hydrogen chloride, Cl	-156	-149
CC(=O)OCNC(=O)NCCO + water, O = CC(=O)OCNC(=O)O + ethanolamine, NCCO	13	7
CC(=O)OCNC(=O)NCCO + methane, C = ethane, CC + O=COCNC(=O)NCCO	39	38
CC(=O)OCNC(=O)NCCO = C=CNC(=O)NCOC(C)=O + water, O	24	-24
CC(=O)OCNC(=O)NCCO + water, O = CC(=O)OCN + O=C(O)NCCO	11	3
CC(=O)OCNC(=O)NCCO = CC(=O)OCNC(=O)NCC=O + hydrogen, [H][H]	72	40
CC(=O)OCNC(=O)NCCO + water, O = acetic acid, CC(=O)O + O=C(NCO)NCCO	7	0
CC(=O)OCNC(=O)NCCO + chlorine, ClCl = CC(=O)OCNC(=O)NC(Cl)CO + hydrogen chloride, Cl	-142	-137